Isomers, computed (gas phase, 298.15 K)

C15H25N3O3S (±0.9 kcal/mol)

isomer: ΔH relative to the lowest isomer listed (kcal/mol)
CC(=O)NC1(C(=O)N[C@]2(C(N)=O)CCSC2)CCCCCC1: 0.0
C=C[C@H]1CCO[C@@](NC(C)=O)(NC(=O)[C@H]2CCSCCN2)C1: 39.1
O=C(N[C@H]1OC[C@H]2SC[C@H]2O1)N[C@]12CCCC[C@@H]1CCCN2: 44.4
C[C@H](OC(=O)N1C[C@H]2NCS[C@H]21)O[C@]12CCC[C@H]1CCN2C: 58.2

C19H30N2O2 (±1 kcal/mol)

Cc1cccc(CN[C@H]2CCCCC[C@@H](C(N)=O)C2)c1CCO: 0.0
c1nc(OC[C@H]2CC[C@H]3CCCCCC[C@@]34CCCC[C@H]24)no1: 42.6
C=C[C@H]1CCC[C@H]2O[C@@H](CN[C@H]3[C@H]4CCCC[C@H]4[C@H]4O[C@@H]34)N[C@@H]12: 49.5
C#C[C@H]1CC[C@H](C)[C@@H](/C=C/[C@]2(O)CO[C@@H]3CNCC[C@H]3CN2)C1: 64.2

C11H13N7O2 (±0.9 kcal/mol)

CN(N)c1ccccc1NC(=O)c1[nH]nnc1C(N)=O: 0.0
O=C(Nc1ncn[nH]1)[C@H]1CCN[C@@H]2c3c[nH]nc3O[C@H]12: 7.6
O=C(Nc1c[nH]nn1)[C@]12OCCC[C@H]1Nc1nc[nH]c12: 16.2
O=C(Nc1cnnc2nncnc12)[C@H]1CCN(CO)C1: 38.0
C#C[C@](C)(O)Cc1[nH]nc(C)c1NC(=O)c1nnn[nH]1: 51.2
C(#Cc1onnc1O[C@H]1CCCCNC1)c1nnn[nH]1: 113.0

C8H13N3O (±0.2 kcal/mol)

CC(C)(C)c1nc(/C=N\O)c[nH]1: 0.0
CC(C)(C)c1nc(/C=N/O)c[nH]1: 1.6

C18H28N2O (±0.9 kcal/mol)

CC(C)(C)[C@H](/N=C/c1ccccc1)O[C@@H]1CCCCCN1: 0.0
CC(C)c1c(OC[C@H]2CCCNC2)ccc2c1CCNC2: 1.8
CN(c1ccccc1)[C@H]1CCCC[C@@H]2CCC[C@@]2(NO)C1: 32.8

C16H22ClN3S (±0.3 kcal/mol)

C=CCN(c1ccc(Cl)cn1)[C@H]1CCC[C@H]2SCNC[C@@H]21: 0.0
C=CCN(c1ccc(Cl)cn1)[C@H]1CCC[C@@H]2SCNC[C@H]12: 4.7
C=CCN(c1ccc(Cl)cn1)[C@H]1CCC[C@H]2SCNC[C@H]21: 7.6
C=CCN(c1ccc(Cl)cn1)[C@H]1CCC[C@@H]2SCNC[C@@H]12: 7.8

C5H11NOSi (±0.4 kcal/mol)

CC(C)CO[SiH2]C#N: 0.0
CC(=O)N/C(C)=C\[SiH3]: 25.2
CC(=O)N/C=C\C[SiH3]: 26.6
OCC/C=C/C=N/[SiH3]: 42.5
C=C(N)CO/C=C/[SiH3]: 57.5
C#CC[C@](N)(O)C[SiH3]: 61.2
COC/N=C/C=C/[SiH3]: 64.5
C=CC/C(C[SiH3])=N/O: 73.5

C10H15F3O (±0.6 kcal/mol)

CC(C)(C)C1=CCC[C@H]1OC(F)(F)F: 0.0
FC(F)(F)O[C@H]1CC[C@@H](C2CCC2)C1: 11.1
C=C[C@H](CC)C[C@@H](C=C)OC(F)(F)F: 22.1
C=C[C@H](CCO)C[C@H](C=C)C(F)(F)F: 24.7
CC(C)(C)[C@H]1C[C@@H]1/C=C\OC(F)(F)F: 24.8
C=C(CO/C=C/C(C)(C)C)C(F)(F)F: 28.2
C=C[C@H](OC/C=C/C(F)(F)F)C(C)C: 30.1
C=C[C@H](COC)C[C@H](C=C)C(F)(F)F: 33.5